**Bond dissociation enthalpies, calculated (isolated molecules, 298.15 K, some bonds left out, ±0.5 kcal/mol)**

CC(=O)CC(=O)CCC(=O)CN

bond: radicals formed | bond dissociation enthalpy (kcal/mol)
- C-C: methyl radical, [CH3] + NCC(=O)CCC(=O)C[C]=O | 85.3
- C-C: acetyl radical, C[C]=O + [CH2]C(=O)CCC(=O)CN | 77.3
- C-C: [CH2]C(C)=O + NCC(=O)CC[C]=O | 79.1
- C-C: CC(=O)C[C]=O + [CH2]CC(=O)CN | 87.1
- C-C: [CH2]C(=O)CC(C)=O + [CH2]C(=O)CN | 80.9
- C-C: [CH2]CC(=O)CC(C)=O + NC[C]=O | 85.5
- C-C: CC(=O)CC(=O)CC[C]=O + [CH2]N | 78.5
- C-N: [CH2]C(=O)CCC(=O)CC(C)=O + amino radical, [NH2] | 80.2
- C-H: [CH2]C(=O)CC(=O)CCC(=O)CN + hydrogen atom, [H] | 96.4
- C-H: CC(=O)[CH]C(=O)CCC(=O)CN + hydrogen atom, [H] | 92.1
- C-H: CC(=O)CC(=O)[CH]CC(=O)CN + hydrogen atom, [H] | 93.8
- C-H: CC(=O)CC(=O)C[CH]C(=O)CN + hydrogen atom, [H] | 92.3
- C-H: CC(=O)CC(=O)CCC(=O)[CH]N + hydrogen atom, [H] | 76.7
- N-H: CC(=O)CC(=O)CCC(=O)C[NH] + hydrogen atom, [H] | 100.9

CC(=O)CCC(=O)C(=O)O

- C-C: methyl radical, [CH3] + O=[C]CCC(=O)C(=O)O | 86.4
- C-C: acetyl radical, C[C]=O + [CH2]CC(=O)C(=O)O | 85.0
- C-C: [CH2]C(C)=O + [CH2]C(=O)C(=O)O | 78.6
- C-C: [CH2]CC(C)=O + O=[C]C(=O)O | 89.6
- C-C: CC(=O)CC[C]=O + O=[C]O | 82.0
- C-O: CC(=O)CCC(=O)[C]=O + hydroxyl radical, [OH] | 108.1
- C-H: [CH2]C(=O)CCC(=O)C(=O)O + hydrogen atom, [H] | 96.6
- C-H: CC(=O)[CH]CC(=O)C(=O)O + hydrogen atom, [H] | 92.9
- C-H: CC(=O)C[CH]C(=O)C(=O)O + hydrogen atom, [H] | 92.4

CC(=O)CCC(=O)CO

- C-C: methyl radical, [CH3] + O=[C]CCC(=O)CO | 86.4
- C-C: acetyl radical, C[C]=O + [CH2]CC(=O)CO | 85.8
- C-C: [CH2]C(C)=O + [CH2]C(=O)CO | 80.6
- C-C: [CH2]CC(C)=O + O=[C]CO | 88.8
- C-C: CC(=O)CC[C]=O + [CH2]O | 84.0
- C-O: [CH2]C(=O)CCC(C)=O + hydroxyl radical, [OH] | 90.4
- C-H: [CH2]C(=O)CCC(=O)CO + hydrogen atom, [H] | 96.5
- C-H: CC(=O)[CH]CC(=O)CO + hydrogen atom, [H] | 94.3
- C-H: CC(=O)C[CH]C(=O)CO + hydrogen atom, [H] | 94.0
- C-H: CC(=O)CCC(=O)[CH]O + hydrogen atom, [H] | 81.5
- O-H: CC(=O)CCC(=O)C[O] + hydrogen atom, [H] | 107.5

CC(=O)CCC(=O)F

- C-C: methyl radical, [CH3] + O=[C]CCC(=O)F | 86.5
- C-C: acetyl radical, C[C]=O + [CH2]CC(=O)F | 84.9
- C-C: [CH2]C(C)=O + [CH2]C(=O)F | 81.8
- C-C: [CH2]CC(C)=O + O=[C]F | 97.8
- C-F: CC(=O)CC[C]=O + fluorine atom, [F] | 122.2
- C-H: [CH2]C(=O)CCC(=O)F + hydrogen atom, [H] | 96.7
- C-H: CC(=O)[CH]CC(=O)F + hydrogen atom, [H] | 94.1
- C-H: CC(=O)C[CH]C(=O)F + hydrogen atom, [H] | 95.3

CC(=O)CCC(=O)N(C)C

- C-C: methyl radical, [CH3] + CN(C)C(=O)CC[C]=O | 86.3
- C-C: acetyl radical, C[C]=O + [CH2]CC(=O)N(C)C | 86.3
- C-C: [CH2]C(C)=O + [CH2]C(=O)N(C)C | 83.7
- C-C: [CH2]CC(C)=O + CN(C)[C]=O | 87.4
- C-N: CC(=O)CC[C]=O + C[N]C | 92.1
- C-N: C[N]C(=O)CCC(C)=O + methyl radical, [CH3] | 88.0
- C-H: [CH2]C(=O)CCC(=O)N(C)C + hydrogen atom, [H] | 97.0
- C-H: CC(=O)[CH]CC(=O)N(C)C + hydrogen atom, [H] | 93.6
- C-H: CC(=O)C[CH]C(=O)N(C)C + hydrogen atom, [H] | 96.3
- C-H: [CH2]N(C)C(=O)CCC(C)=O + hydrogen atom, [H] | 92.2

CC(=O)CCC(=O)OC(C)=O

- C-C: methyl radical, [CH3] + CC(=O)OC(=O)CC[C]=O | 86.7
- C-C: acetyl radical, C[C]=O + [CH2]CC(=O)OC(C)=O | 86.2
- C-C: [CH2]C(C)=O + [CH2]C(=O)OC(C)=O | 82.3
- C-C: [CH2]CC(C)=O + CC(=O)O[C]=O | 92.2
- C-O: CC(=O)CC[C]=O + CC([O])=O | 91.2
- C-O: CC(=O)CCC([O])=O + acetyl radical, C[C]=O | 91.5
- C-C: CC(=O)CCC(=O)O[C]=O + methyl radical, [CH3] | 91.6
- C-H: [CH2]C(=O)CCC(=O)OC(C)=O + hydrogen atom, [H] | 96.5
- C-H: CC(=O)[CH]CC(=O)OC(C)=O + hydrogen atom, [H] | 94.4
- C-H: CC(=O)C[CH]C(=O)OC(C)=O + hydrogen atom, [H] | 95.4
- C-H: [CH2]C(=O)OC(=O)CCC(C)=O + hydrogen atom, [H] | 97.6

CC(=O)CCC(=O)c1ccncc1

- C-C: methyl radical, [CH3] + O=[C]CCC(=O)c1ccncc1 | 86.3
- C-C: acetyl radical, C[C]=O + [CH2]CC(=O)c1ccncc1 | 85.5
- C-C: [CH2]C(C)=O + [CH2]C(=O)c1ccncc1 | 80.5
- C-C: [CH2]CC(C)=O + O=[C]c1ccncc1 | 87.1
- C-C: CC(=O)CC[C]=O + [c]1ccncc1 | 97.3
- C-H: [CH2]C(=O)CCC(=O)c1ccncc1 + hydrogen atom, [H] | 96.9
- C-H: CC(=O)[CH]CC(=O)c1ccncc1 + hydrogen atom, [H] | 93.2
- C-H: CC(=O)C[CH]C(=O)c1ccncc1 + hydrogen atom, [H] | 93.1
- C-H: CC(=O)CCC(=O)c1[c]cncc1 + hydrogen atom, [H] | 112.5
- C-H: CC(=O)CCC(=O)c1c[c]ncc1 + hydrogen atom, [H] | 107.5

CC(=O)NC(=O)CCC(=O)C=O

- C-C: methyl radical, [CH3] + O=[C]NC(=O)CCC(=O)C=O | 88.6
- C-N: acetyl radical, C[C]=O + [NH]C(=O)CCC(=O)C=O | 100.2
- C-N: CC([NH])=O + O=[C]CCC(=O)C=O | 101.5
- C-C: CC(=O)N[C]=O + [CH2]CC(=O)C=O | 88.5
- C-C: [CH2]C(=O)NC(C)=O + [CH2]C(=O)C=O | 80.3
- C-C: [CH2]CC(=O)NC(C)=O + O=[C]C=O | 85.0
- C-C: CC(=O)NC(=O)CC[C]=O + formyl radical, [CH]=O | 73.6
- C-H: [CH2]C(=O)NC(=O)CCC(=O)C=O + hydrogen atom, [H] | 97.9
- N-H: CC(=O)[N]C(=O)CCC(=O)C=O + hydrogen atom, [H] | 113.1
- C-H: CC(=O)NC(=O)[CH]CC(=O)C=O + hydrogen atom, [H] | 94.6
- C-H: CC(=O)NC(=O)C[CH]C(=O)C=O + hydrogen atom, [H] | 93.1
- C-H: CC(=O)NC(=O)CCC(=O)[C]=O + hydrogen atom, [H] | 88.9